Bond lengths and angles, computed (isolated molecules, atoms numbered as in the SMILES, hydrogens last)

C=C[C@@](O/C=N\c1ccccc1)(c1cnon1)[C@@H]1C[C@H](OC)[C@@H]1F:

{"bond": "C1=C2", "length_angstrom": 1.330}
{"bond": "C2-C3", "length_angstrom": 1.509}
{"bond": "C3-O4", "length_angstrom": 1.427}
{"bond": "O4-C5", "length_angstrom": 1.361}
{"bond": "C5=N6", "length_angstrom": 1.262}
{"bond": "N6-C7", "length_angstrom": 1.415}
{"bond": "C7:C8", "length_angstrom": 1.396}
{"bond": "C8:C9", "length_angstrom": 1.388}
{"bond": "C9:C10", "length_angstrom": 1.391}
{"bond": "C10:C11", "length_angstrom": 1.391}
{"bond": "C11:C12", "length_angstrom": 1.390}
{"bond": "C3-C13", "length_angstrom": 1.509}
{"bond": "C13:C14", "length_angstrom": 1.423}
{"bond": "C14:N15", "length_angstrom": 1.301}
{"bond": "N15:O16", "length_angstrom": 1.367}
{"bond": "O16:N17", "length_angstrom": 1.367}
{"bond": "C3-C18", "length_angstrom": 1.530}
{"bond": "C18-C19", "length_angstrom": 1.547}
{"bond": "C19-C20", "length_angstrom": 1.532}
{"bond": "C20-O21", "length_angstrom": 1.388}
{"bond": "O21-C22", "length_angstrom": 1.414}
{"bond": "C20-C23", "length_angstrom": 1.554}
{"bond": "C23-F24", "length_angstrom": 1.379}
{"bond": "C12:C7", "length_angstrom": 1.398}
{"bond": "N17:C13", "length_angstrom": 1.302}
{"bond": "C23-C18", "length_angstrom": 1.542}

{"angle": "C1-C2-C3", "value_degrees": 123.8}
{"angle": "C2-C3-O4", "value_degrees": 113.3}
{"angle": "C2-C3-C13", "value_degrees": 111.8}
{"angle": "C2-C3-C18", "value_degrees": 109.5}
{"angle": "O4-C3-C13", "value_degrees": 108.3}
{"angle": "O4-C3-C18", "value_degrees": 106.0}
{"angle": "C13-C3-C18", "value_degrees": 107.5}
{"angle": "C3-O4-C5", "value_degrees": 117.0}
{"angle": "O4-C5-N6", "value_degrees": 124.1}
{"angle": "C5-N6-C7", "value_degrees": 122.0}
{"angle": "N6-C7-C8", "value_degrees": 116.2}
{"angle": "N6-C7-C12", "value_degrees": 124.3}
{"angle": "C8-C7-C12", "value_degrees": 119.4}
{"angle": "C7-C8-C9", "value_degrees": 120.4}

C=C[C@@H](OCNO)C(C)(C)c1cn[nH]n1:

{"bond": "C1=C2", "length_angstrom": 1.332}
{"bond": "C2-C3", "length_angstrom": 1.498}
{"bond": "C3-O4", "length_angstrom": 1.425}
{"bond": "O4-C5", "length_angstrom": 1.412}
{"bond": "C5-N6", "length_angstrom": 1.439}
{"bond": "N6-O7", "length_angstrom": 1.437}
{"bond": "C3-C8", "length_angstrom": 1.541}
{"bond": "C8-C9", "length_angstrom": 1.526}
{"bond": "C8-C10", "length_angstrom": 1.531}
{"bond": "C8-C11", "length_angstrom": 1.505}
{"bond": "C11:C12", "length_angstrom": 1.402}
{"bond": "C12:N13", "length_angstrom": 1.333}
{"bond": "N13:N14", "length_angstrom": 1.317}
{"bond": "N14:N15", "length_angstrom": 1.323}
{"bond": "N15:C11", "length_angstrom": 1.337}

{"angle": "C1-C2-C3", "value_degrees": 123.4}
{"angle": "C2-C3-O4", "value_degrees": 109.0}
{"angle": "C2-C3-C8", "value_degrees": 114.9}
{"angle": "O4-C3-C8", "value_degrees": 107.6}
{"angle": "C3-O4-C5", "value_degrees": 113.4}
{"angle": "O4-C5-N6", "value_degrees": 115.3}
{"angle": "C5-N6-O7", "value_degrees": 108.1}
{"angle": "C3-C8-C9", "value_degrees": 111.0}
{"angle": "C3-C8-C10", "value_degrees": 109.4}
{"angle": "C3-C8-C11", "value_degrees": 107.2}
{"angle": "C9-C8-C10", "value_degrees": 110.1}
{"angle": "C9-C8-C11", "value_degrees": 109.8}
{"angle": "C10-C8-C11", "value_degrees": 109.2}
{"angle": "C8-C11-C12", "value_degrees": 130.7}

C=C[C@@H](Oc1cccnc1)C(=O)O:

{"bond": "C1=C2", "length_angstrom": 1.329}
{"bond": "C2-C3", "length_angstrom": 1.502}
{"bond": "C3-O4", "length_angstrom": 1.419}
{"bond": "O4-C5", "length_angstrom": 1.370}
{"bond": "C5:C6", "length_angstrom": 1.386}
{"bond": "C6:C7", "length_angstrom": 1.391}
{"bond": "C7:C8", "length_angstrom": 1.386}
{"bond": "C8:N9", "length_angstrom": 1.338}
{"bond": "N9:C10", "length_angstrom": 1.328}
{"bond": "C3-C11", "length_angstrom": 1.532}
{"bond": "C11=O12", "length_angstrom": 1.197}
{"bond": "C11-O13", "length_angstrom": 1.334}
{"bond": "C10:C5", "length_angstrom": 1.395}

{"angle": "C1-C2-C3", "value_degrees": 123.9}
{"angle": "C2-C3-O4", "value_degrees": 113.4}
{"angle": "C2-C3-C11", "value_degrees": 109.2}
{"angle": "O4-C3-C11", "value_degrees": 108.3}
{"angle": "C3-O4-C5", "value_degrees": 118.2}
{"angle": "O4-C5-C6", "value_degrees": 124.8}
{"angle": "O4-C5-C10", "value_degrees": 116.0}
{"angle": "C6-C5-C10", "value_degrees": 119.2}
{"angle": "C5-C6-C7", "value_degrees": 117.5}
{"angle": "C6-C7-C8", "value_degrees": 119.4}
{"angle": "C7-C8-N9", "value_degrees": 123.1}
{"angle": "C8-N9-C10", "value_degrees": 117.6}
{"angle": "N9-C10-C5", "value_degrees": 123.2}
{"angle": "C3-C11-O12", "value_degrees": 121.0}

C=C[C@@](S)(NN)c1onc(Cl)c1N:

{"bond": "C1=C2", "length_angstrom": 1.332}
{"bond": "C2-C3", "length_angstrom": 1.508}
{"bond": "C3-S4", "length_angstrom": 1.862}
{"bond": "C3-N5", "length_angstrom": 1.451}
{"bond": "N5-N6", "length_angstrom": 1.420}
{"bond": "C3-C7", "length_angstrom": 1.497}
{"bond": "C7:O8", "length_angstrom": 1.357}
{"bond": "O8:N9", "length_angstrom": 1.383}
{"bond": "N9:C10", "length_angstrom": 1.306}
{"bond": "C10-Cl11", "length_angstrom": 1.702}
{"bond": "C10:C12", "length_angstrom": 1.421}
{"bond": "C12-N13", "length_angstrom": 1.388}
{"bond": "C12:C7", "length_angstrom": 1.360}

{"angle": "C1-C2-C3", "value_degrees": 125.3}
{"angle": "C2-C3-S4", "value_degrees": 108.0}
{"angle": "C2-C3-N5", "value_degrees": 110.8}
{"angle": "C2-C3-C7", "value_degrees": 109.4}
{"angle": "S4-C3-N5", "value_degrees": 113.9}
{"angle": "S4-C3-C7", "value_degrees": 106.8}
{"angle": "N5-C3-C7", "value_degrees": 107.7}
{"angle": "C3-N5-N6", "value_degrees": 116.2}
{"angle": "C3-C7-O8", "value_degrees": 118.3}
{"angle": "C3-C7-C12", "value_degrees": 131.5}
{"angle": "O8-C7-C12", "value_degrees": 110.0}
{"angle": "C7-O8-N9", "value_degrees": 109.5}
{"angle": "O8-N9-C10", "value_degrees": 104.7}
{"angle": "N9-C10-Cl11", "value_degrees": 121.3}